# Calculated deprotonation enthalpies of NC(=O)c1ccnc(C=O)c1 (isolated molecules, 298.15 K, ±0.5 kcal/mol)

ion formed,atom,deprotonation enthalpy (kcal/mol)
[NH-]C(=O)c1ccnc(C=O)c1,N,343.6